## Conformers of CC(=O)N/C=N\OC(=O)Cc1ccco1 (computed, isolated molecules, atoms numbered as in the SMILES, hydrogens last, ±0.4 kJ/mol)

| conformer | shape | relative energy (kJ/mol) |
| --- | --- | --- |
| 1 | C1-C2-N4-C5 -179°; C2-N4-C5-N6 179°; C5-N6-O7-C8 -169°; N6-O7-C8-O9 -1°; O7-C8-C10-C11 -44° | 0.00 |
| 2 | C1-C2-N4-C5 -180°; C2-N4-C5-N6 178°; C5-N6-O7-C8 -164°; N6-O7-C8-O9 0°; O7-C8-C10-C11 -47° | 0.10 |
| 3 | C1-C2-N4-C5 180°; C2-N4-C5-N6 -179°; C5-N6-O7-C8 169°; N6-O7-C8-O9 1°; O7-C8-C10-C11 45° | 1.16 |